# Electron affinities of radicals, computed (gas phase, 298.15 K, ±0.5 kcal/mol)

radical	anion	electron affinity (kcal/mol)
[C]#Cc1cnc(Cc2ccccc2)cn1	[C-]#Cc1cnc(Cc2ccccc2)cn1	82.4
[C]#Cc1cnc(F)cn1	[C-]#Cc1cnc(F)cn1	85.5
[C]#Cc1cnc(Cl)cn1	[C-]#Cc1cnc(Cl)cn1	88.4